Enthalpies of isomers, computed (gas phase, 298.15 K)

C6H13F2O2P (±0.02 eV)

isomer,enthalpy above the lowest of these (eV)
CP(C)C[C@H](O)[C@@H](O)C(F)F,0.000
CP(C)COCOCC(F)F,0.803

C11H14N2O (±0.03 eV)

isomer,enthalpy above the lowest of these (eV)
N#CC[C@](N)(O)CCc1ccccc1,0.000
Cc1ccc(C[C@](O)(C#N)CN)cc1,0.206
N#C[C@](O)(CCN)Cc1ccccc1,0.257
CN(C)C[C@](O)(C#N)c1ccccc1,0.922
CC#CC[C@](N)(O)c1ccc(N)cc1,1.248

C5H11NO3 (±0.008 eV)

isomer,enthalpy above the lowest of these (eV)
CO[C@H]1OCC[C@@H]1NO,0.000
CO[C@H]1OCC[C@H]1NO,0.010

C10H10BF3O3 (±0.012 eV)

isomer,enthalpy above the lowest of these (eV)
OB(O)C/C(O)=C/c1ccc(C(F)(F)F)cc1,0.000
OB(O)C/C(O)=C\c1ccc(C(F)(F)F)cc1,0.054

C13H16O3 (±0.03 eV)

isomer,enthalpy above the lowest of these (eV)
O=C1OC[C@H](CCO)[C@H]1Cc1ccccc1,0.000
C=C(C)COC(=O)OCc1ccc(C)cc1,0.420
COC/C=C/C(=O)OCc1ccc(C)cc1,1.070
C=CO[C@H](/C=C/c1ccc(OC)cc1)CO,2.259

C8H12O3S (±0.01 eV)

isomer,enthalpy above the lowest of these (eV)
CS[C@H](O)/C=C/C(=O)CC(C)=O,0.000
CS[C@H](O)/C=C\C(=O)CC(C)=O,0.060

C3H3BrO2 (±0.007 eV)

isomer,enthalpy above the lowest of these (eV)
O=C[C@H]1O[C@@H]1Br,0.000
O=C[C@H]1O[C@H]1Br,0.010

C12H17N3O (±0.011 eV)

isomer,enthalpy above the lowest of these (eV)
C#C[C@H]1[C@H](/C=N/O)C[C@@H]2NC[C@H]3CCN[C@@]312,0.000
C#C[C@H]1[C@@H](/C=N/O)C[C@H]2NC[C@H]3CCN[C@@]321,0.819
C#C[C@H]1[C@H](/C=N\O)C[C@@H]2NC[C@H]3CCN[C@]312,2.258
C#C[C@H]1[C@H](/C=N/O)C[C@H]2NC[C@@H]3CCN[C@]321,2.299